# Calculated electron affinities of radicals (gas phase, 298.15 K, machine-learned potential, ±2 kJ/mol)

| radical | anion | electron affinity (kJ/mol) |
| --- | --- | --- |
| COCCC([S])CC(F)(F)F | COCCC([S-])CC(F)(F)F | 250 |
| [CH2]S(=O)(=O)C(CC=O)CCC(N)=O | [CH2-]S(=O)(=O)C(CC=O)CCC(N)=O | 274 |
| CS(=O)(=O)[C](CC=O)CCC(N)=O | CS(=O)(=O)[C-](CC=O)CCC(N)=O | 238 |
| CS(=O)(=O)C([CH]C=O)CCC(N)=O | CS(=O)(=O)C([CH-]C=O)CCC(N)=O | 278 |
| CS(=O)(=O)C(C[CH]C(N)=O)CC=O | CS(=O)(=O)C(CC=O)C[CH-]C(N)=O | 210 |
| CS(=O)(=O)C(CC=O)CCC([NH])=O | CS(=O)(=O)C(CC=O)CCC([NH-])=O | 329 |